Conformers, computed (gas phase, atoms numbered as in the SMILES, hydrogens last, machine-learned potential, ±0.4 kJ/mol)

C=C/C=C/[C@@H]1C[C@@H]1[C@H]1CO1:

conformer	shape	ΔE (kJ/mol)
1	C1-C2-C3-C4 180°; C3-C4-C5-C6 -150°; C6-C7-C8-C9 -111°	0.00
2	C1-C2-C3-C4 180°; C3-C4-C5-C6 -23°; C6-C7-C8-C9 125°	1.51
3	C1-C2-C3-C4 -179°; C3-C4-C5-C6 -147°; C6-C7-C8-C9 6°	2.15
4	C1-C2-C3-C4 179°; C3-C4-C5-C6 114°; C6-C7-C8-C9 126°	3.70
5	C1-C2-C3-C4 -33°; C3-C4-C5-C6 120°; C6-C7-C8-C9 126°	17.14

C=C/C=C/[C@@H]1C[C@H]1[C@@H]1CO1:

conformer	shape	ΔE (kJ/mol)
1	C1-C2-C3-C4 179°; C3-C4-C5-C6 -18°; C6-C7-C8-C9 115°	0.00
2	C1-C2-C3-C4 -180°; C3-C4-C5-C6 93°; C6-C7-C8-C9 116°	0.33
3	C1-C2-C3-C4 179°; C3-C4-C5-C6 -22°; C6-C7-C8-C9 -126°	2.62
4	C1-C2-C3-C4 -179°; C3-C4-C5-C6 96°; C6-C7-C8-C9 -122°	3.87
5	C1-C2-C3-C4 -179°; C3-C4-C5-C6 15°; C6-C7-C8-C9 15°	7.05

C=C/C=C\[C@@H]1C[C@@H]1[C@@H]1CO1:

conformer	shape	ΔE (kJ/mol)
1	C1-C2-C3-C4 180°; C3-C4-C5-C6 -151°; C6-C7-C8-C9 56°	0.00
2	C1-C2-C3-C4 -180°; C3-C4-C5-C6 147°; C6-C7-C8-C9 175°	8.15
3	C1-C2-C3-C4 180°; C3-C4-C5-C6 -54°; C6-C7-C8-C9 171°	10.64

C=C/C=C\[C@@H]1C[C@@H]1[C@H]1CO1:

conformer	shape	ΔE (kJ/mol)
1	C1-C2-C3-C4 -180°; C3-C4-C5-C6 -155°; C6-C7-C8-C9 -112°	0.00
2	C1-C2-C3-C4 177°; C3-C4-C5-C6 140°; C6-C7-C8-C9 116°	2.04
3	C1-C2-C3-C4 179°; C3-C4-C5-C6 -56°; C6-C7-C8-C9 129°	2.20
4	C1-C2-C3-C4 -180°; C3-C4-C5-C6 -56°; C6-C7-C8-C9 -10°	6.61

C=C/C=C/[C@@H]1C[C@@H]1CC#N:

conformer	shape	ΔE (kJ/mol)
1	C1-C2-C3-C4 180°; C3-C4-C5-C6 -21°; C6-C7-C8-C9 -151°	0.00
2	C1-C2-C3-C4 -179°; C3-C4-C5-C6 -17°; C6-C7-C8-C9 80°	1.46
3	C1-C2-C3-C4 -180°; C3-C4-C5-C6 -151°; C6-C7-C8-C9 88°	1.51
4	C1-C2-C3-C4 179°; C3-C4-C5-C6 142°; C6-C7-C8-C9 -156°	5.52

C=C/C=C\[C@@H]1C[C@H]1CC#N:

conformer	shape	ΔE (kJ/mol)
1	C1-C2-C3-C4 -179°; C3-C4-C5-C6 -148°; C6-C7-C8-C9 -83°	0.00
2	C1-C2-C3-C4 179°; C3-C4-C5-C6 156°; C6-C7-C8-C9 150°	4.15
3	C1-C2-C3-C4 -179°; C3-C4-C5-C6 151°; C6-C7-C8-C9 35°	5.28
4	C1-C2-C3-C4 -179°; C3-C4-C5-C6 -75°; C6-C7-C8-C9 34°	5.90
5	C1-C2-C3-C4 180°; C3-C4-C5-C6 -54°; C6-C7-C8-C9 151°	6.25